## Computed isomers (isolated molecules, 298.15 K)

### C5H7NO2 (±0.8 kJ/mol)

isomer	ΔH relative to the lowest isomer listed (kJ/mol)
NC(=O)/C=C/[C@H]1CO1	0
NC(=O)/C=C\[C@H]1CO1	5

### C8H13NO (±0.8 kJ/mol)

isomer	ΔH relative to the lowest isomer listed (kJ/mol)
N#C[C@H]1CCC[C@@H](CO)C1	1
N#C[C@H]1CCC[C@H](CO)C1	0

### C6H7N (±0.7 kJ/mol)

isomer	ΔH relative to the lowest isomer listed (kJ/mol)
C#CC/N=C/C=C	0
C#CC/N=C\C=C	13

### C16H25N5 (±4 kJ/mol)

isomer	ΔH relative to the lowest isomer listed (kJ/mol)
C#Cc1nncc(N(CCC)[C@H]2CCC[C@@H](CC)[C@@H]2N)n1	0
CN(c1ccnnn1)[C@H]1CC[C@H]2C[C@@H]3CC[C@@H]3[C@H]2CCN1	42